**Reaction enthalpies from bond strengths (calculated, gas phase, 298.15 K, bond dissociation enthalpies in kJ/mol, ±2 kJ/mol)**

CCc1cncc(C(N)=O)c1 + OO -> NO + CCc1cncc(C(=O)O)c1; broken N-C in CCc1cncc(C(N)=O)c1 413, O-O in OO 210; formed N-O in NO 266, C-O in CCc1cncc(C(=O)O)c1 459; ΔH 623 - 725 = -102 kJ/mol

CCc1cncc(CC)c1 + ClCl -> Cl + CCc1cncc(CC)c1Cl; broken H-C in CCc1cncc(CC)c1 467, Cl-Cl in ClCl 242; formed H-Cl in Cl 431, C-Cl in CCc1cncc(CC)c1Cl 406; ΔH 709 - 837 = -128 kJ/mol

CCc1cncc(N)c1 + S -> CCc1cncc(S)c1 + N; broken C-N in CCc1cncc(N)c1 435, S-H in S 380; formed C-S in CCc1cncc(S)c1 367, N-H in N 449; ΔH 815 - 816 = -1 kJ/mol

CCc1cncc(SC)c1 + N -> CCN + CSc1cccnc1; broken C-C in CCc1cncc(SC)c1 430, N-H in N 449; formed C-N in CCN 356, C-H in CSc1cccnc1 472; ΔH 879 - 828 = 51 kJ/mol

CCc1cncc([N+](=O)[O-])c1 + [H][H] -> CC + O=[N+]([O-])c1cccnc1; broken C-C in CCc1cncc([N+](=O)[O-])c1 436, H-H in [H][H] 435; formed C-H in CC 423, C-H in O=[N+]([O-])c1cccnc1 477; ΔH 871 - 900 = -29 kJ/mol

CN(C)c1cncc(-c2ccccc2)c1 + Cl -> Clc1cncc(-c2ccccc2)c1 + CNC; broken C-N in CN(C)c1cncc(-c2ccccc2)c1 397, Cl-H in Cl 431; formed C-Cl in Clc1cncc(-c2ccccc2)c1 404, N-H in CNC 393; ΔH 828 - 797 = 31 kJ/mol